Isomers, computed (isolated molecules, 298.15 K, from a machine-learned potential, ±0.2 kcal/mol)

C9H12O

| isomer | enthalpy above the lowest of these (kcal/mol) |
| --- | --- |
| C=C/C=C/C(=C)CC(C)=O | 0.0 |
| C=C/C=C\C(=C)CC(C)=O | 4.6 |

C17H18N4O3

| isomer | enthalpy above the lowest of these (kcal/mol) |
| --- | --- |
| COCO[C@@H]1CCN[C@@H]1C(=O)Nc1ccc(C#N)c2cccnc12 | 0.0 |
| COCO[C@@H]1CCN[C@H]1C(=O)Nc1ccc(C#N)c2cccnc12 | 2.2 |

C9H9NO3

| isomer | enthalpy above the lowest of these (kcal/mol) |
| --- | --- |
| O=[N+]([O-])/C=C(/c1ccco1)C1CC1 | 0.0 |
| O=[N+]([O-])/C=C(\c1ccco1)C1CC1 | 2.5 |